Conformers (calculated, gas phase, atoms numbered as in the SMILES, hydrogens last, ±0.4 kJ/mol):

COC(CC=O)(OC)[C@H]1CO1

conformer: shape, ΔE (kJ/mol)
1: C1-O2-C3-C4 180°; O2-C3-C4-C5 -168°; C3-C4-C5-O6 118°; O2-C3-O7-C8 62°; O2-C3-C9-C10 108°, 0.00
2: C1-O2-C3-C4 61°; O2-C3-C4-C5 178°; C3-C4-C5-O6 -115°; O2-C3-O7-C8 -62°; O2-C3-C9-C10 -29°, 2.71
3: C1-O2-C3-C4 176°; O2-C3-C4-C5 40°; C3-C4-C5-O6 127°; O2-C3-O7-C8 -62°; O2-C3-C9-C10 -154°, 4.89
4: C1-O2-C3-C4 -53°; O2-C3-C4-C5 84°; C3-C4-C5-O6 -124°; O2-C3-O7-C8 56°; O2-C3-C9-C10 -8°, 5.18
5: C1-O2-C3-C4 -169°; O2-C3-C4-C5 -57°; C3-C4-C5-O6 -153°; O2-C3-O7-C8 -63°; O2-C3-C9-C10 12°, 8.63

COC(CC=O)(OC)OC(C)=O

1: C1-O2-C3-C4 -58°; O2-C3-C4-C5 -49°; C3-C4-C5-O6 124°; O2-C3-O7-C8 -51°; O2-C3-O9-C10 179°, 0.00
2: C1-O2-C3-C4 54°; O2-C3-C4-C5 176°; C3-C4-C5-O6 142°; O2-C3-O7-C8 -54°; O2-C3-O9-C10 -62°, 2.95
3: C1-O2-C3-C4 180°; O2-C3-C4-C5 33°; C3-C4-C5-O6 114°; O2-C3-O7-C8 -68°; O2-C3-O9-C10 176°, 5.32
4: C1-O2-C3-C4 58°; O2-C3-C4-C5 157°; C3-C4-C5-O6 155°; O2-C3-O7-C8 52°; O2-C3-O9-C10 179°, 6.69
5: C1-O2-C3-C4 -57°; O2-C3-C4-C5 85°; C3-C4-C5-O6 -121°; O2-C3-O7-C8 -48°; O2-C3-O9-C10 177°, 7.13

COC(CC=O)(OC)c1ccco1

1: C1-O2-C3-C4 -176°; O2-C3-C4-C5 -171°; C3-C4-C5-O6 124°; O2-C3-O7-C8 60°; O2-C3-C9-C10 120°, 0.00
2: C1-O2-C3-C4 -57°; O2-C3-C4-C5 -175°; C3-C4-C5-O6 134°; O2-C3-O7-C8 62°; O2-C3-C9-C10 6°, 4.18
3: C1-O2-C3-C4 -57°; O2-C3-C4-C5 84°; C3-C4-C5-O6 -126°; O2-C3-O7-C8 61°; O2-C3-C9-C10 3°, 5.83
4: C1-O2-C3-C4 53°; O2-C3-C4-C5 51°; C3-C4-C5-O6 -123°; O2-C3-O7-C8 56°; O2-C3-C9-C10 -18°, 10.72
5: C1-O2-C3-C4 -174°; O2-C3-C4-C5 176°; C3-C4-C5-O6 -124°; O2-C3-O7-C8 -63°; O2-C3-C9-C10 34°, 11.61